**Proton affinities, computed (isolated molecules, 298.15 K, ±0.4 kcal/mol)**

O=C=CC=CC(F)(F)F:

ion formed: atom, proton affinity (kcal/mol)
[OH+]=C=CC=CC(F)(F)F: O, 152.6

O=C=CC=CC(F)F:

[OH+]=C=CC=CC(F)F: O, 154.5

O=C=CC=CC1CC1:

[OH+]=C=CC=CC1CC1: O, 166.6

O=C=CC=CC=O:

O=C=CC=CC=[OH+]: O, 209.5

O=C=CC=CF:

[OH+]=C=CC=CF: O, 161.5

O=C=CC=CO:

O=C=CC=C[OH2+]: O, 177.0
OC=CC=C=[OH+]: O, 167.7

O=C=CC=CS:

O=C=CC=C[SH2+]: S, 188.6
[OH+]=C=CC=CS: O, 162.6

C=CC=CC=CCN:

C=CC=CC=CC[NH3+]: N, 221.0